**Reaction energies, calculated (gas phase, 298.15 K, machine-learned potential, ±0.7 kcal/mol)**

| reaction | heat of reaction (kcal/mol) | ΔG (kcal/mol) |
| --- | --- | --- |
| CNc1ccnc(Br)c1 + O[N+](=O)[O-] (nitric acid) ⇌ CNc1ccnc(Br)c1[N+](=O)[O-] + O (water) | -23.7 | -22.0 |
| CNc1ccnc(Br)c1 + O[N+](=O)[O-] (nitric acid) ⇌ CNc1cc(Br)nc([N+](=O)[O-])c1 + O (water) | -28.5 | -27.5 |
| CNc1ccnc(Br)c1 + ClCl (chlorine) ⇌ ClCNc1ccnc(Br)c1 + Cl (hydrogen chloride) | -30.5 | -29.7 |
| CNc1ccnc(Br)c1 + ClCl (chlorine) ⇌ CNc1cc(Br)ncc1Cl + Cl (hydrogen chloride) | -29.7 | -29.5 |
| CNc1ccnc(N=Nc2nnnc(C(C)=O)c2C(N)=O)n1 + O (water) ⇌ CNc1ccnc(N=Nc2nnnc(C(C)(O)O)c2C(N)=O)n1 | -7.3 | 5.8 |
| CNc1ccnc(N=Nc2nnnc(C(C)=O)c2C(N)=O)n1 + O (water) ⇌ CNc1ccnc(N=Nc2nnnc(C(C)=O)c2C(=O)O)n1 + N (ammonia) | 5.9 | 5.7 |
| CNc1ccnc(N=Nc2nnnc(C(C)=O)c2C(N)=O)n1 + C (methane) ⇌ CC=O (acetaldehyde) + CNc1ccnc(N=Nc2nnnc(C)c2C(N)=O)n1 | 3.8 | 1.4 |